Isomers (calculated, isolated molecules, 298.15 K)

**C5H9NO5S (±2 kJ/mol)**

| isomer | relative enthalpy (kJ/mol) |
| --- | --- |
| CS(=O)(=O)CNC(=O)CC(=O)O | 0.0 |
| CC(=O)O[C@H](C[S@](C)=O)[N+](=O)[O-] | 368.0 |
| C[S@](=O)CC(=O)C[C@@H](O)[N+](=O)[O-] | 387.1 |
| CC(=O)OC[C@H](N=O)S(C)(=O)=O | 313.2 |
| CC(=O)OC/C(=N\O)S(C)(=O)=O | 253.0 |
| CC(=O)O[C@H](CS(C)(=O)=O)N=O | 286.8 |

**C11H12N2 (±1 kJ/mol)**

| isomer | relative enthalpy (kJ/mol) |
| --- | --- |
| N#Cc1cccc(/C=C/CCN)c1 | 0.0 |
| N#Cc1cccc(/C=C\CCN)c1 | 4.6 |

**C17H17BrN6 (±1.4 kJ/mol)**

| isomer | relative enthalpy (kJ/mol) |
| --- | --- |
| NCNNCc1ccc(/N=C\c2ccc3nccnc3c2)cc1Br | 21.0 |
| NCNNCc1ccc(/N=C/c2ccc3nccnc3c2)cc1Br | 0.0 |

**C9H14O2 (±0.9 kJ/mol)**

| isomer | relative enthalpy (kJ/mol) |
| --- | --- |
| C=C[C@H]1C(=O)OC[C@H]1C(C)C | 2.8 |
| C=C[C@H]1C(=O)OC[C@@H]1C(C)C | 0.0 |

**C11H12FNO (±1 kJ/mol)**

| isomer | relative enthalpy (kJ/mol) |
| --- | --- |
| N[C@H]1CC[C@@H](c2ccc(F)cc2)C1=O | 2.0 |
| N[C@H]1CC[C@H](c2ccc(F)cc2)C1=O | 0.0 |

**C10H15BF2N4O2 (±1.2 kJ/mol)**

| isomer | relative enthalpy (kJ/mol) |
| --- | --- |
| OB(O)[C@]1(/N=C/n2ccnc2)CNC[C@H](C(F)F)C1 | 22.9 |
| OB(O)[C@]1(/N=C/n2ccnc2)CNC[C@@H](C(F)F)C1 | 0.0 |
| OB(O)[C@]1(/N=C\n2ccnc2)CNC[C@H](C(F)F)C1 | 43.7 |

**C11H19NO2S3 (±1.1 kJ/mol)**

| isomer | relative enthalpy (kJ/mol) |
| --- | --- |
| C=C[C@H]1S[C@H](OC)N[C@H]2[C@H](SC)CCS[C@]12O | 0.0 |
| C=C[C@H]1S[C@H](OC)N[C@@H]2[C@H](SC)CCS[C@@]12O | 19.0 |
| C=C[C@H]1S[C@H](OC)N[C@@H]2[C@@H](SC)CCS[C@]12O | 32.0 |
| C=C[C@H]1S[C@H](OC)N[C@H]2[C@@H](SC)CCS[C@]12O | 14.8 |

**C8H7F3O4S (±3 kJ/mol)**

| isomer | relative enthalpy (kJ/mol) |
| --- | --- |
| O=S(=O)(OCOC(F)(F)F)c1ccccc1 | 38.1 |
| O=S(=O)(O)OCc1ccc(C(F)(F)F)cc1 | 0.0 |
| COS(=O)(=O)c1cccc(OC(F)(F)F)c1 | 55.6 |